Bonds broken and formed (calculated, gas phase, 298.15 K, bond dissociation enthalpies in kJ/mol, from a machine-learned potential, ±2 kJ/mol):

C[Si](C)(C)C(Cl)CC(N)=O + hydrogen ([H][H]) → C[Si](C)(C)CCC(N)=O + hydrogen chloride (Cl)
Broken: C-Cl in C[Si](C)(C)C(Cl)CC(N)=O 345.4, H-H in hydrogen ([H][H]) 435.4
Formed: C-H in C[Si](C)(C)CCC(N)=O 407.9, Cl-H in hydrogen chloride (Cl) 431.1
ΔH = 780.8 - 839.0 = -58.2 kJ/mol

CC(=O)N1CCOC(C=O)C1 + bromine (BrBr) → CC(=O)Br + O=CC1CN(Br)CCO1
Broken: C-N in CC(=O)N1CCOC(C=O)C1 380.0, Br-Br in bromine (BrBr) 192.5
Formed: C-Br in CC(=O)Br 290.0, N-Br in O=CC1CN(Br)CCO1 200.6
ΔH = 572.5 - 490.6 = 81.9 kJ/mol